Geometry, calculated (gas phase, Å, at the energy minimum)

35
C12H17N5O
C 0.2151 2.2868 0.4959
H -0.8201 3.6106 1.8415
C 1.0477 -2.2645 -0.4380
C -1.0600 2.7827 1.1716
H -1.8110 3.1373 0.4680
C 1.1865 -0.9305 1.6940
N 0.0340 -1.4305 -0.8459
H -0.4228 -0.9142 -0.0958
H 0.8355 3.0877 0.0965
H 1.4263 2.1804 2.2689
H -0.0754 0.7973 3.4315
H 1.6229 -1.1636 2.6715
N 1.3528 -2.1375 0.9067
H -1.9005 0.1832 -1.5049
C 1.8345 0.3523 1.1407
C 0.9124 1.4898 1.6006
H -0.7313 -1.2236 2.3799
H 1.8748 0.3023 0.0528
C -0.2533 0.8010 2.3510
N -2.0500 -0.1230 -3.5127
N -0.2229 -0.5607 1.8078
H 2.1396 -2.7155 1.1491
N -1.6184 -0.7672 -4.6015
C -0.6360 -1.6511 -4.4577
C -0.0035 -1.9682 -3.2572
H -2.1642 0.9243 1.3706
H -0.3345 -2.1422 -5.3729
H -0.0361 1.6206 -0.3343
C -1.5348 1.5690 1.9855
C -1.4945 -0.3764 -2.3406
H 2.8543 0.4529 1.5055
C -0.4512 -1.2952 -2.1348
O 1.6129 -3.0703 -1.1512
H -2.1138 1.8549 2.8617
H 0.7850 -2.6989 -3.2040
SMILES: O=C(Nc1ccnnc1)N[C@H]1C[C@H]2CCC[C@H]2N1

33
C12H16N4O
H 1.0806 1.0784 -2.2217
C -0.8811 1.5465 1.9250
H -0.0651 -1.7332 1.2601
C 1.4863 0.1892 -4.5175
H 1.0350 -0.5746 1.9967
C 0.3224 2.1525 2.5994
H -0.1318 -2.9668 -5.5500
C -0.4607 0.1755 4.1251
C -0.7366 0.2868 1.1114
C 0.6949 -0.4256 -3.5336
O -0.8976 -1.1847 -1.2529
N 0.6086 0.1942 -2.2963
N 1.6703 -0.2855 -5.7367
N 1.0792 -1.4283 -6.0972
H -1.7511 -1.1951 3.0743
H -1.3975 2.1741 3.9624
C 0.0812 -1.6094 -3.8999
H 0.4046 3.2285 2.6178
H 0.6742 1.2854 -0.0935
N -0.0805 0.6230 -0.1455
C -0.0211 -0.8299 1.8668
C -0.1777 -0.2056 -1.2226
H 1.2644 1.6248 2.5317
H -1.7304 -0.0779 0.8488
H 2.0012 1.1196 -4.3043
H -1.0941 0.0946 5.0081
H -1.5993 2.2505 1.5270
C -0.6797 -1.0362 3.2236
H -0.2903 -1.9326 3.7065
H -0.5486 -2.1568 -3.2211
C -0.7510 1.4949 3.4255
H 0.5714 0.1726 4.4828
C 0.3201 -2.0491 -5.2001
SMILES: O=C(Nc1ccnnc1)N[C@H]1CCC[C@H]2C[C@H]21

33
C12H16N4O
C 1.5524 1.6797 2.9182
H 1.6198 2.6647 0.3687
H 0.0590 2.0986 -0.1909
H 2.0760 2.6330 3.0169
C -3.2729 -2.8106 -1.6143
C 1.4807 0.5315 0.0985
H 1.9167 0.6140 -0.8964
H 4.6101 0.5262 1.6444
H -0.3182 1.0254 2.0651
C 0.8727 1.8779 0.4983
H -0.1581 2.7618 2.1758
H 0.1960 -0.9751 0.8521
C -0.4185 -0.5061 -1.0466
H -2.1204 -0.1057 -3.2524
H -1.3322 -2.1390 -0.1912
C -2.7098 -0.9628 -2.9780
H 3.6292 1.9730 1.1367
C 3.6306 0.9602 1.5150
C -3.7946 -1.3850 -3.7434
N -1.4139 -1.4697 -0.9367
H -3.1164 -3.4465 -0.7497
H 1.1643 1.4374 3.9076
N -4.2881 -3.1558 -2.3865
C 2.5450 0.6063 2.4941
N 0.4531 -0.5046 0.0021
C -2.4297 -1.7126 -1.8500
C 0.3903 1.8496 1.9417
H -4.0673 -0.8422 -4.6380
N -4.5645 -2.4350 -3.4765
C 2.5196 0.0528 1.0826
H 2.7850 -0.9897 0.9652
O -0.3233 0.2457 -1.9968
H 2.8270 -0.0975 3.2645
SMILES: O=C(Nc1ccnnc1)N[C@H]1CCC[C@@H]2C[C@@H]21

30
C13H10N6O
C 3.3427 -0.1282 1.7789
N -2.1357 0.1505 -0.5312
H -4.3384 -0.2298 -4.5495
H 4.8528 -0.2426 3.3268
C -4.4844 0.3743 -0.9065
H 1.8292 0.0552 -1.7820
H 0.9852 -0.1623 4.7140
C 3.7896 -0.1966 3.1176
N 1.1003 -0.0836 2.6736
H -2.1861 -0.2743 -3.2798
C -3.1226 -0.0886 -2.7842
C 4.1973 -0.1151 0.6535
O -0.3820 -0.0470 -1.9899
C -0.7928 0.0449 -0.8525
H -0.4053 0.0437 1.1874
C 3.6398 -0.0480 -0.5960
C -4.3287 -0.0599 -3.4816
N -5.5229 0.1665 -2.9450
H 5.2686 -0.1576 0.7917
H -4.6248 0.5634 0.1522
H 4.2750 -0.0366 -1.4700
C 1.6513 -0.1509 3.8621
N -5.5907 0.3864 -1.6294
N 2.9756 -0.2092 4.1487
H -2.3766 0.3129 0.4313
C 2.2398 0.0075 -0.7879
C -3.2003 0.1410 -1.4233
C 1.3926 -0.0034 0.2980
C 1.9478 -0.0725 1.6099
N 0.0035 0.0597 0.2630
SMILES: O=C(Nc1ccnnc1)Nc1cccc2cncnc12